# Computed conformers (isolated molecules, atoms numbered as in the SMILES, hydrogens last, machine-learned potential, ±0.1 kcal/mol)

## C=C[C@H](S/C=C\c1cccs1)C(=O)OC

conformer: shape | relative energy (kcal/mol)
1: C1-C2-C3-S4 -119°; C2-C3-S4-C5 69°; C3-S4-C5-C6 170°; C5-C6-C7-C8 7°; C2-C3-C12-O13 71° | 0.00
2: C1-C2-C3-S4 -117°; C2-C3-S4-C5 72°; C3-S4-C5-C6 176°; C5-C6-C7-C8 3°; C2-C3-C12-O13 63° | 0.03
3: C1-C2-C3-S4 -118°; C2-C3-S4-C5 70°; C3-S4-C5-C6 164°; C5-C6-C7-C8 13°; C2-C3-C12-O13 -118° | 0.14
4: C1-C2-C3-S4 -109°; C2-C3-S4-C5 -64°; C3-S4-C5-C6 -102°; C5-C6-C7-C8 -18°; C2-C3-C12-O13 28° | 0.86
5: C1-C2-C3-S4 -13°; C2-C3-S4-C5 -58°; C3-S4-C5-C6 167°; C5-C6-C7-C8 15°; C2-C3-C12-O13 -134° | 1.03

## CCO/C(=N\O)c1cc(O)c([Si](C)(C)C)c(F)c1

1: C1-C2-O3-C4 -149°; C2-O3-C4-N5 -44°; C4-N5-O6-H24 -179°; O3-C4-C7-C8 168°; C8-C9-O10-H26 0° | 0.00
2: C1-C2-O3-C4 150°; C2-O3-C4-N5 43°; C4-N5-O6-H24 179°; O3-C4-C7-C8 9°; C8-C9-O10-H26 -1° | 0.26
3: C1-C2-O3-C4 -148°; C2-O3-C4-N5 -44°; C4-N5-O6-H24 -179°; O3-C4-C7-C8 170°; C8-C9-O10-H26 0° | 0.43
4: C1-C2-O3-C4 -134°; C2-O3-C4-N5 59°; C4-N5-O6-H24 178°; O3-C4-C7-C8 5°; C8-C9-O10-H26 -2° | 0.88
5: C1-C2-O3-C4 69°; C2-O3-C4-N5 -119°; C4-N5-O6-H24 -4°; O3-C4-C7-C8 -158°; C8-C9-O10-H26 -2° | 0.89

## C[C@]1(OC(=O)Nc2cn[nH]n2)CCN[C@H]1C(F)(F)F

1: C1-C2-O3-C4 -70°; C2-O3-C4-O5 0°; O3-C4-N6-C7 180°; C4-N6-C7-C8 0°; N14-C15-C16-F17 -167° | 0.00
2: C1-C2-O3-C4 -70°; C2-O3-C4-O5 2°; O3-C4-N6-C7 180°; C4-N6-C7-C8 1°; N14-C15-C16-F17 177° | 0.77
3: C1-C2-O3-C4 62°; C2-O3-C4-O5 2°; O3-C4-N6-C7 -177°; C4-N6-C7-C8 -1°; N14-C15-C16-F17 179° | 0.93
4: C1-C2-O3-C4 -63°; C2-O3-C4-O5 -2°; O3-C4-N6-C7 178°; C4-N6-C7-C8 3°; N14-C15-C16-F17 -69° | 1.02
5: C1-C2-O3-C4 -63°; C2-O3-C4-O5 -2°; O3-C4-N6-C7 178°; C4-N6-C7-C8 1°; N14-C15-C16-F17 175° | 1.06

## C[C@]1(OC(=O)Nc2cn[nH]n2)CCN[C@@H]1C(F)(F)F

1: C1-C2-O3-C4 -173°; C2-O3-C4-O5 0°; O3-C4-N6-C7 180°; C4-N6-C7-C8 -1°; N14-C15-C16-F17 -54° | 0.00
2: C1-C2-O3-C4 -179°; C2-O3-C4-O5 -4°; O3-C4-N6-C7 177°; C4-N6-C7-C8 3°; N14-C15-C16-F17 -60° | 0.67
3: C1-C2-O3-C4 -66°; C2-O3-C4-O5 1°; O3-C4-N6-C7 -179°; C4-N6-C7-C8 0°; N14-C15-C16-F17 171° | 0.95
4: C1-C2-O3-C4 -65°; C2-O3-C4-O5 1°; O3-C4-N6-C7 -2°; C4-N6-C7-C8 13°; N14-C15-C16-F17 173° | 1.42
5: C1-C2-O3-C4 66°; C2-O3-C4-O5 -2°; O3-C4-N6-C7 -2°; C4-N6-C7-C8 -9°; N14-C15-C16-F17 173° | 1.86

## C#CCCC(=O)O[C@H](C#C)C=C

1: C2-C3-C4-C5 -179°; C3-C4-C5-O6 4°; C4-C5-O7-C8 -177°; C5-O7-C8-C9 -151°; O7-C8-C11-C12 -112° | 0.00
2: C2-C3-C4-C5 68°; C3-C4-C5-O6 29°; C4-C5-O7-C8 -178°; C5-O7-C8-C9 -154°; O7-C8-C11-C12 119° | 0.46
3: C2-C3-C4-C5 -69°; C3-C4-C5-O6 -29°; C4-C5-O7-C8 -180°; C5-O7-C8-C9 -151°; O7-C8-C11-C12 -110° | 0.54
4: C2-C3-C4-C5 -70°; C3-C4-C5-O6 -29°; C4-C5-O7-C8 176°; C5-O7-C8-C9 -82°; O7-C8-C11-C12 -121° | 0.76
5: C2-C3-C4-C5 180°; C3-C4-C5-O6 -94°; C4-C5-O7-C8 -177°; C5-O7-C8-C9 -154°; O7-C8-C11-C12 118° | 1.05

## COP(=O)(CC(=O)OC[N+](=O)[O-])OC

1: C1-O2-P3-O4 27°; O2-P3-C5-C6 80°; P3-C5-C6-O7 -69°; C5-C6-O8-C9 -179°; C6-O8-C9-N10 -79° | 0.00
2: C1-O2-P3-O4 -45°; O2-P3-C5-C6 40°; P3-C5-C6-O7 -85°; C5-C6-O8-C9 178°; C6-O8-C9-N10 -80° | 0.71
3: C1-O2-P3-O4 -22°; O2-P3-C5-C6 -89°; P3-C5-C6-O7 -122°; C5-C6-O8-C9 178°; C6-O8-C9-N10 -81° | 0.89
4: C1-O2-P3-O4 -43°; O2-P3-C5-C6 81°; P3-C5-C6-O7 -87°; C5-C6-O8-C9 -179°; C6-O8-C9-N10 -80° | 1.34
5: C1-O2-P3-O4 34°; O2-P3-C5-C6 -60°; P3-C5-C6-O7 -102°; C5-C6-O8-C9 -175°; C6-O8-C9-N10 79° | 1.34